## Geometry (computed, isolated molecules, Å, at the energy minimum)

22
C6H12N2O2
H -1.0130 1.4318 0.4991
C 1.4094 0.4838 -0.7617
H -1.7462 0.3979 1.7254
H 2.3702 0.4940 -1.2644
C -1.0607 0.4097 0.8770
O 0.3365 0.9038 -1.4935
H -0.5301 0.8325 -3.3135
C 1.3416 0.0969 0.5189
C 0.4827 0.2239 2.7405
H 2.2809 -0.1530 0.9924
H -1.6231 -2.3015 -1.0107
H 0.2882 -0.6724 -2.8352
H 1.2497 0.7387 -3.3461
H -0.4107 -1.9561 0.2025
O -2.6712 -0.0219 -0.8315
N -1.2070 -1.6813 -0.3422
H 1.4189 -0.2371 3.0485
H -0.3182 -0.1812 3.3554
N 0.2241 -0.0914 1.3428
H 0.5528 1.3029 2.9195
C 0.3449 0.4177 -2.8243
C -1.7197 -0.4378 -0.1989

Structure: CO/C=C\N(C)CC(N)=O

42
C14H26NP
H -1.1119 1.3199 -1.8831
H 0.0892 -1.7412 1.3476
C 0.1112 1.2206 -0.0968
H 0.8072 1.9261 0.3827
H -4.4783 0.9778 -0.2768
H -3.2006 0.6451 2.7089
N 1.3223 -2.0360 -1.7671
H -2.7816 -1.0822 2.6664
H 0.8775 -2.7103 -2.3747
P -2.4200 -0.0533 0.4735
H -0.1349 -0.6357 -2.2469
H 3.0596 -2.1875 1.1205
H 2.5905 -3.4840 -0.9758
H 0.5314 1.0072 2.5813
H -3.0941 1.7376 -1.0582
H -3.4953 2.1535 0.6182
C -3.2372 -0.2665 2.1082
H 1.4266 2.8291 -2.3341
C 1.9328 0.8549 -1.5383
C 2.6513 -1.7018 0.2310
H 1.2643 -1.3374 2.5800
C 1.0356 0.0769 -0.5645
H -0.4670 -1.4895 -0.7492
H -4.2805 -0.5280 1.9311
C 0.7309 -0.9366 1.7143
H 2.4488 0.1946 -2.2311
H 1.1387 -3.2230 -0.0060
H 2.6862 1.4045 -0.9686
H 0.7607 1.5115 -3.2708
C -3.4647 1.3442 -0.1147
C 0.3320 -1.0429 -1.3489
C 1.9024 -2.7187 -0.6168
C 1.7528 -0.5349 0.6437
H -0.6837 2.9015 -1.2497
H -1.3001 1.8580 1.3780
H 3.4913 -1.3217 -0.3535
H -0.8025 -0.0576 2.9579
C 0.9758 1.8409 -2.2554
C -0.3147 1.8871 -1.4017
C -0.1293 0.2444 2.1559
H 2.3844 0.2492 1.0801
C -0.9072 0.9040 1.0033

Structure: CP(C)[C@H]1CC[C@H]2CCNC[C@]23CCC[C@@H]13

42
C14H26NP
H 1.1381 -1.0067 -1.5138
C 0.4823 2.1524 -0.4808
H 0.6370 2.9997 0.1864
H 3.4578 0.5917 1.2425
C 0.3617 -0.3832 -1.9848
C 2.0900 -0.2401 3.6603
H -0.3614 -1.8778 -0.2037
H -2.5210 -2.8244 -1.0071
H 2.8066 0.1747 4.3688
C -1.7581 -1.0017 1.0594
H -2.8692 -1.2665 -1.7661
C -1.2278 -1.2148 -0.3480
H -0.9020 -0.1747 2.8737
H -1.6592 -2.7008 -3.3876
N -0.3962 -1.0991 -3.0149
C -0.5529 -0.7196 1.9912
H -2.2846 -1.8906 1.4117
H -1.2260 3.2965 -1.2402
H 3.7487 1.8862 2.4199
H 1.3251 -0.5880 0.8664
C -1.1163 -2.2790 -2.5417
H 1.2742 -0.6820 4.2298
H 2.5828 -1.0216 3.0779
H -1.8303 0.8864 -2.5785
H 0.8581 0.4541 -2.4752
P 1.4606 1.1130 2.5843
C -0.0821 0.9339 0.2368
C 0.5913 0.0945 1.3120
C 3.0314 1.4850 1.7036
H -0.9750 1.3299 0.7380
H -2.4773 -0.1804 1.0894
H -0.4334 -3.0564 -2.1632
C -1.5347 1.1468 -1.5660
C -0.6412 2.4231 -1.5237
H -0.2208 2.6302 -2.5068
C -0.6380 0.0829 -0.9164
H 1.4339 1.9362 -0.9681
C -2.0678 -1.9133 -1.4037
H -0.1509 -1.6694 2.3475
H 0.2175 -1.3565 -3.7749
H 2.8675 2.2379 0.9357
H -2.4384 1.2910 -0.9700

Structure: CP(C)[C@H]1CC[C@H]2CCNC[C@@]23CCC[C@H]13

42
C14H26NP
H -4.3649 0.3976 0.5458
H 0.2800 -2.1746 -2.0582
H -1.3479 -1.5674 -2.2377
C -0.5406 -1.7057 -1.5189
H 0.8936 -0.1042 2.2799
H 1.5340 -1.3165 0.0435
H 4.8521 -0.6140 -2.0274
H 4.3395 0.2912 -0.5964
C -2.4988 0.1634 -0.2363
H 1.4707 1.5715 -2.8626
C -0.1244 -0.3519 -0.9213
H -2.8701 -0.6119 -0.9069
C -0.6711 0.9449 1.2207
C -1.0914 -0.1831 0.2703
C 2.4742 1.2538 -2.5801
C 1.6970 0.7741 0.4753
C -1.0197 -2.5535 -0.3178
C -1.6754 1.0978 2.3570
H -1.3813 1.9287 3.0024
H -3.8051 1.4052 2.5861
H -0.2647 -1.7331 1.5508
H 4.2038 -1.4791 -0.6384
H -1.9861 -3.0090 -0.5297
H -2.4317 1.1018 -0.8121
N -3.4224 0.2700 0.8861
C -3.0629 1.3550 1.7896
C 0.7684 0.8032 1.6834
H -0.3305 -3.3708 -0.1096
C 1.3553 -0.3679 -0.4806
H -1.6921 0.1929 2.9683
C -1.1155 -1.5918 0.8842
H 1.6013 1.7287 -0.0501
H -3.0530 2.3310 1.2775
P 2.4414 -0.4885 -1.9901
H 2.8738 1.9498 -1.8425
H 3.0967 1.2980 -3.4734
H -0.2690 0.4667 -1.6357
C 4.1126 -0.5673 -1.2285
H -2.0197 -1.7454 1.4689
H 1.0257 1.6438 2.3328
H 2.7350 0.6936 0.8010
H -0.7170 1.8727 0.6303

Structure: CP(C)[C@H]1CC[C@@H]2CCNC[C@]23CCC[C@H]13

17
C7H8S2
C 0.2171 1.2009 -0.4517
H -4.1901 1.7026 0.1478
C -0.9074 2.0690 -0.4215
C -1.8704 1.6532 0.4561
H 2.9900 -1.6712 -0.1861
H 1.0848 1.3580 -1.0744
C 1.0515 -0.9716 0.6327
H 1.4420 -1.0382 1.6393
C 0.8551 -2.2883 -0.0769
H 1.9074 -0.8675 -1.4100
H 1.0830 -3.1908 0.4685
C 1.9886 -1.3848 -0.4665
H -1.0111 2.9641 -1.0151
C 0.1005 0.1353 0.3995
H 0.0167 -2.3539 -0.7535
S -1.3945 0.2015 1.2548
S -3.3631 2.4818 0.8570

Structure: Sc1ccc(C2CC2)s1